Proton affinities, calculated (gas phase, 298.15 K, ±1.9 kJ/mol):

CC(O)C(N)=O:

ion formed: atom | proton affinity (kJ/mol)
CC(O)C(N)=[OH+]: O | 877.5

CCCC(=O)O:

CCCC(O)=[OH+]: O | 805.9

COCCC#CCF:

C[OH+]CCC#CCF: O | 828.4

CC1CCSC1P(C)C:

CC1CCSC1[PH+](C)C: P | 968.5
CC1CC[SH+]C1P(C)C: S | 866.7

Clc1nnsc1Cl:

Clc1[nH+]nsc1Cl: N | 832.7
Clc1n[nH+]sc1Cl: N | 811.5

N=C(Cl)CN:

NCC(=[NH2+])Cl: N | 903.7
N=C(Cl)C[NH3+]: N | 896.7

O=[N+]([O-])c1conn1:

O=[N+]([O-])c1con[nH+]1: N | 726.6
O=[N+]([O-])c1co[nH+]n1: N | 698.2

NCNCF:

[NH3+]CNCF: N | 914.7
NC[NH2+]CF: N | 886.4

C=C(C)C(O)(C#N)CO:

C=C(C)C(O)(C#[NH+])CO: N | 800.5
C=C(C)C(O)(C#N)C[OH2+]: O | 767.4
C=C(C)C([OH2+])(C#N)CO: O | 759.7

OOCC=CB(O)O:

OOCC=CB(O)[OH2+]: O | 778.7
O[OH+]CC=CB(O)O: O | 748.3
OB(O)C=CCO[OH2+]: O | 729.2

COCC(O)C(O)C=O:

C[OH+]CC(O)C(O)C=O: O | 856.6
COCC([OH2+])C(O)C=O: O | 822.6

CS(=O)(=O)OCBr:

CS(=O)(=[OH+])OCBr: O | 785.2
CS(=O)(=O)[OH+]CBr: O | 714.7